# Conformers (computed, gas phase, atoms numbered as in the SMILES, hydrogens last, ±0.4 kJ/mol)

## C#CCC1=CC(=O)C=CC1=O

| conformer | shape | energy above the lowest (kJ/mol) |
| --- | --- | --- |
| 1 | C2-C3-C4-C5 0° | 0.00 |
| 2 | C2-C3-C4-C5 103° | 8.29 |

## C=CCC1=CC(=O)C=CC1=O

| conformer | shape | energy above the lowest (kJ/mol) |
| --- | --- | --- |
| 1 | C1-C2-C3-C4 116°; C2-C3-C4-C5 -12° | 0.00 |
| 2 | C1-C2-C3-C4 117°; C2-C3-C4-C5 -107° | 0.77 |
| 3 | C1-C2-C3-C4 -11°; C2-C3-C4-C5 98° | 3.54 |

## COC(=O)C1=CC(=O)C=CC1=O

| conformer | shape | energy above the lowest (kJ/mol) |
| --- | --- | --- |
| 1 | C1-O2-C3-O4 2°; O2-C3-C5-C6 -138° | 0.00 |
| 2 | C1-O2-C3-O4 180°; O2-C3-C5-C6 114° | 27.45 |

## COCC1=CC(=O)C=CC1=O

| conformer | shape | energy above the lowest (kJ/mol) |
| --- | --- | --- |
| 1 | C1-O2-C3-C4 -180°; O2-C3-C4-C5 0° | 0.00 |
| 2 | C1-O2-C3-C4 84°; O2-C3-C4-C5 8° | 4.15 |
| 3 | C1-O2-C3-C4 169°; O2-C3-C4-C5 102° | 9.44 |
| 4 | C1-O2-C3-C4 -71°; O2-C3-C4-C5 -79° | 11.60 |

## CS(=O)(=O)C1=CC(=O)C=CC1=O

| conformer | shape | energy above the lowest (kJ/mol) |
| --- | --- | --- |
| 1 | C1-S2-C5-C6 -125° | 0.00 |
| 2 | C1-S2-C5-C6 0° | 20.66 |

## NC(=O)C1=CC(=O)C=CC1=O

| conformer | shape | energy above the lowest (kJ/mol) |
| --- | --- | --- |
| 1 | H12-N1-C2-O3 0°; N1-C2-C4-C5 -180°; hydrogen bond N1-H···O11 1.94 Å | 0.00 |
| 2 | H12-N1-C2-O3 -8°; N1-C2-C4-C5 69° | 26.68 |